# Bonds broken and formed, computed (isolated molecules, 298.15 K, bond dissociation enthalpies in kcal/mol, machine-learned potential, ±0.5 kcal/mol)

CC(CO)CCC#N + chlorine (ClCl) → hydrogen chloride (Cl) + CC(CCC#N)C(O)Cl: ΔH -33.7 kcal/mol
  broken: H-C in CC(CO)CCC#N 95.9, Cl-Cl in chlorine (ClCl) 57.8
  formed: H-Cl in hydrogen chloride (Cl) 103.0, C-Cl in CC(CCC#N)C(O)Cl 84.4

COP(=O)(O)OCCl + chloromethane (CCl) → methane (C) + O=P(O)(OCCl)OCCl: ΔH -1.7 kcal/mol
  broken: H-C in COP(=O)(O)OCCl 100.4, C-Cl in chloromethane (CCl) 83.6
  formed: H-C in methane (C) 104.7, C-Cl in O=P(O)(OCCl)OCCl 81.0

NC1CCCCC1O + chlorine (ClCl) → NC1CC(Cl)CCC1O + hydrogen chloride (Cl): ΔH -32.1 kcal/mol
  broken: C-H in NC1CCCCC1O 99.2, Cl-Cl in chlorine (ClCl) 57.8
  formed: C-Cl in NC1CC(Cl)CCC1O 86.1, H-Cl in hydrogen chloride (Cl) 103.0

COC(=O)CC(N)C=O + chlorine (ClCl) → COC(=O)Cl + NC(C=O)CCl: ΔH -17.9 kcal/mol
  broken: C-C in COC(=O)CC(N)C=O 95.0, Cl-Cl in chlorine (ClCl) 57.8
  formed: C-Cl in COC(=O)Cl 86.0, C-Cl in NC(C=O)CCl 84.7